Effects of one substituent, calculated (isolated molecules, 298.15 K, from a machine-learned potential, ±0.5 kcal/mol)

Bond dissociation enthalpy:

substituent: molecule; product; bond dissociation enthalpy (kcal/mol)
H: CNC(=O)CC(=O)O; C[N]C(=O)CC(=O)O + [H]; 108.6
dimethylamino: CN(C)CNC(=O)CC(=O)O; CN(C)C[N]C(=O)CC(=O)O + [H]; 109.2
methylthio: CSCNC(=O)CC(=O)O; CSC[N]C(=O)CC(=O)O + [H]; 109.4
methoxy: COCNC(=O)CC(=O)O; COC[N]C(=O)CC(=O)O + [H]; 109.8
ethyl: CCCNC(=O)CC(=O)O; CCC[N]C(=O)CC(=O)O + [H]; 109.8
carbamoyl: NC(=O)CNC(=O)CC(=O)O; NC(=O)C[N]C(=O)CC(=O)O + [H]; 110.1
fluoro: O=C(O)CC(=O)NCF; O=C(O)CC(=O)[N]CF + [H]; 110.6
vinyl: C=CCNC(=O)CC(=O)O; C=CC[N]C(=O)CC(=O)O + [H]; 110.8
amino: NCNC(=O)CC(=O)O; NC[N]C(=O)CC(=O)O + [H]; 110.8
carboxy: O=C(O)CNC(=O)CC(=O)O; O=C(O)C[N]C(=O)CC(=O)O + [H]; 111.0
benzyl: O=C(O)CC(=O)NCCc1ccccc1; O=C(O)CC(=O)[N]CCc1ccccc1 + [H]; 111.0
methylsulfonyl: CS(=O)(=O)CNC(=O)CC(=O)O; CS(=O)(=O)C[N]C(=O)CC(=O)O + [H]; 111.1
methoxycarbonyl: COC(=O)CNC(=O)CC(=O)O; COC(=O)C[N]C(=O)CC(=O)O + [H]; 111.2
acetamido: CC(=O)NCNC(=O)CC(=O)O; CC(=O)NC[N]C(=O)CC(=O)O + [H]; 111.2
chloro: O=C(O)CC(=O)NCCl; O=C(O)CC(=O)[N]CCl + [H]; 111.3
hydroxy: O=C(O)CC(=O)NCO; O=C(O)CC(=O)[N]CO + [H]; 111.3
aminomethyl: NCCNC(=O)CC(=O)O; NCC[N]C(=O)CC(=O)O + [H]; 111.4
acetyl: CC(=O)CNC(=O)CC(=O)O; CC(=O)C[N]C(=O)CC(=O)O + [H]; 111.4
acetoxy: CC(=O)OCNC(=O)CC(=O)O; CC(=O)OC[N]C(=O)CC(=O)O + [H]; 112.5
formyl: O=CCNC(=O)CC(=O)O; O=CC[N]C(=O)CC(=O)O + [H]; 112.7

substituent: molecule; product; bond dissociation enthalpy (kcal/mol)
carbamoyl: NC(=O)c1cccc(C(=O)OCS)c1; NC(=O)c1[c]c(C(=O)OCS)ccc1 + [H]; 112.0
tert-butyl: CC(C)(C)c1cccc(C(=O)OCS)c1; CC(C)(C)c1[c]c(C(=O)OCS)ccc1 + [H]; 112.4
acetyl: CC(=O)c1cccc(C(=O)OCS)c1; CC(=O)c1[c]c(C(=O)OCS)ccc1 + [H]; 113.0
methylthio: CSc1cccc(C(=O)OCS)c1; CSc1[c]c(C(=O)OCS)ccc1 + [H]; 113.1
phenyl: O=C(OCS)c1cccc(-c2ccccc2)c1; O=C(OCS)c1[c]c(-c2ccccc2)ccc1 + [H]; 113.6
methyl: Cc1cccc(C(=O)OCS)c1; Cc1[c]c(C(=O)OCS)ccc1 + [H]; 113.6
H: O=C(OCS)c1ccccc1; O=C(OCS)c1[c]cccc1 + [H]; 113.8
aminomethyl: NCc1cccc(C(=O)OCS)c1; NCc1[c]c(C(=O)OCS)ccc1 + [H]; 113.9
cyclopropyl: O=C(OCS)c1cccc(C2CC2)c1; O=C(OCS)c1[c]c(C2CC2)ccc1 + [H]; 114.2
vinyl: C=Cc1cccc(C(=O)OCS)c1; C=Cc1[c]c(C(=O)OCS)ccc1 + [H]; 114.3
acetamido: CC(=O)Nc1cccc(C(=O)OCS)c1; CC(=O)Nc1[c]c(C(=O)OCS)ccc1 + [H]; 114.3
formyl: O=Cc1cccc(C(=O)OCS)c1; O=Cc1[c]c(C(=O)OCS)ccc1 + [H]; 114.5
acetoxy: CC(=O)Oc1cccc(C(=O)OCS)c1; CC(=O)Oc1[c]c(C(=O)OCS)ccc1 + [H]; 114.8
hydroxymethyl: O=C(OCS)c1cccc(CO)c1; O=C(OCS)c1[c]c(CO)ccc1 + [H]; 114.8
methoxycarbonyl: COC(=O)c1cccc(C(=O)OCS)c1; COC(=O)c1[c]c(C(=O)OCS)ccc1 + [H]; 114.8
trifluoromethyl: O=C(OCS)c1cccc(C(F)(F)F)c1; O=C(OCS)c1[c]c(C(F)(F)F)ccc1 + [H]; 115.3
methylsulfonyl: CS(=O)(=O)c1cccc(C(=O)OCS)c1; CS(=O)(=O)c1[c]c(C(=O)OCS)ccc1 + [H]; 115.3
chloro: O=C(OCS)c1cccc(Cl)c1; O=C(OCS)c1[c]c(Cl)ccc1 + [H]; 115.6
cyano: N#Cc1cccc(C(=O)OCS)c1; N#Cc1[c]c(C(=O)OCS)ccc1 + [H]; 115.7
nitro: O=C(OCS)c1cccc([N+](=O)[O-])c1; O=C(OCS)c1[c]c([N+](=O)[O-])ccc1 + [H]; 116.7

Oxime formation with NO:

substituent: molecule; product; reaction enthalpy (kcal/mol)
methylsulfonyl: C=CC(C=O)S(C)(=O)=O; C=CC(C=NO)S(C)(=O)=O + O; -13.9
fluoro: C=CC(F)C=O; C=CC(F)C=NO + O; -13.7
chloro: C=CC(Cl)C=O; C=CC(Cl)C=NO + O; -13.7
4-nitrophenyl: C=CC(C=O)c1ccc([N+](=O)[O-])cc1; C=CC(C=NO)c1ccc([N+](=O)[O-])cc1 + O; -13.5
trifluoromethoxy: C=CC(C=O)OC(F)(F)F; C=CC(C=NO)OC(F)(F)F + O; -13.5
dimethylamino: C=CC(C=O)N(C)C; C=CC(C=NO)N(C)C + O; -13.4
H: C=CCC=O; C=CCC=NO + O; -13.3
phenoxy: C=CC(C=O)Oc1ccccc1; C=CC(C=NO)Oc1ccccc1 + O; -13.3
2-furyl: C=CC(C=O)c1ccco1; C=CC(C=NO)c1ccco1 + O; -13.3
isopropenyl: C=CC(C=O)C(=C)C; C=CC(C=NO)C(=C)C + O; -13.3
fluoromethyl: C=CC(C=O)CF; C=CC(C=NO)CF + O; -13.1
carboxy: C=CC(C=O)C(=O)O; C=CC(C=NO)C(=O)O + O; -13.1
chloromethyl: C=CC(C=O)CCl; C=CC(C=NO)CCl + O; -13.0
isopropyl: C=CC(C=O)C(C)C; C=CC(C=NO)C(C)C + O; -12.9
ethynyl: C#CC(C=C)C=O; C#CC(C=C)C=NO + O; -12.8
4-chlorophenyl: C=CC(C=O)c1ccc(Cl)cc1; C=CC(C=NO)c1ccc(Cl)cc1 + O; -12.8
methyl: C=CC(C)C=O; C=CC(C)C=NO + O; -12.4
carboxymethyl: C=CC(C=O)CC(=O)O; C=CC(C=NO)CC(=O)O + O; -12.2
4-aminophenyl: C=CC(C=O)c1ccc(N)cc1; C=CC(C=NO)c1ccc(N)cc1 + O; -12.1
hydroxy: C=CC(O)C=O; C=CC(O)C=NO + O; -11.3